Bond dissociation enthalpies, computed (gas phase, 298.15 K, ±2 kJ/mol):

**COC(=O)c1ncc(C#N)cn1**

bond	radicals formed	bond dissociation enthalpy (kJ/mol)
C-O	[CH3] + N#Cc1cnc(C([O])=O)nc1	366.3
C-C	CO[C]=O + N#Cc1cn[c]nc1	408.9
C-O	C[O] + N#Cc1cnc([C]=O)nc1	412.2
C-H	[CH2]OC(=O)c1ncc(C#N)cn1 + [H]	415.5
C-H	COC(=O)c1n[c]c(C#N)cn1 + [H]	451.9
C-C	COC(=O)c1nc[c]cn1 + [C]#N	552.3

**COC(=O)c1ncc(C(C)=O)cn1**

bond	radicals formed	bond dissociation enthalpy (kJ/mol)
C-C	COC(=O)c1ncc([C]=O)cn1 + [CH3]	361.1
C-O	[CH3] + CC(=O)c1cnc(C([O])=O)nc1	362.7
C-H	[CH2]C(=O)c1cnc(C(=O)OC)nc1 + [H]	403.7
C-C	CO[C]=O + CC(=O)c1cn[c]nc1	407.7
C-C	COC(=O)c1nc[c]cn1 + C[C]=O	409.7
C-O	C[O] + CC(=O)c1cnc([C]=O)nc1	410.6
C-H	[CH2]OC(=O)c1ncc(C(C)=O)cn1 + [H]	414.7
C-H	COC(=O)c1n[c]c(C(C)=O)cn1 + [H]	441.6

**COC(=O)c1ncc(C(N)=O)cn1**

bond	radicals formed	bond dissociation enthalpy (kJ/mol)
C-O	[CH3] + NC(=O)c1cnc(C([O])=O)nc1	362.8
C-C	CO[C]=O + NC(=O)c1cn[c]nc1	408.4
C-O	C[O] + NC(=O)c1cnc([C]=O)nc1	411.8
C-H	[CH2]OC(=O)c1ncc(C(N)=O)cn1 + [H]	414.8
C-N	COC(=O)c1ncc([C]=O)cn1 + [NH2]	416.3
C-C	COC(=O)c1nc[c]cn1 + N[C]=O	421.6
C-H	COC(=O)c1n[c]c(C(N)=O)cn1 + [H]	435.4
N-H	COC(=O)c1ncc(C([NH])=O)cn1 + [H]	466.5

**COC(=O)c1ncc(C2CC2)cn1**

bond	radicals formed	bond dissociation enthalpy (kJ/mol)
C-O	[CH3] + [O]C(=O)c1ncc(C2CC2)cn1	358.6
C-H	COC(=O)c1ncc([C]2CC2)cn1 + [H]	407.8
C-C	CO[C]=O + [c]1ncc(C2CC2)cn1	411.4
C-O	C[O] + O=[C]c1ncc(C2CC2)cn1	413.5
C-H	[CH2]OC(=O)c1ncc(C2CC2)cn1 + [H]	414.1
C-H	COC(=O)c1n[c]c(C2CC2)cn1 + [H]	439.9
C-H	COC(=O)c1ncc(C2[CH]C2)cn1 + [H]	454.5
C-C	COC(=O)c1nc[c]cn1 + [CH]1CC1	482.3

**COC(=O)c1ncc(C=O)cn1**

bond	radicals formed	bond dissociation enthalpy (kJ/mol)
C-O	[CH3] + [O]C(=O)c1ncc(C=O)cn1	363.9
C-H	COC(=O)c1ncc([C]=O)cn1 + [H]	381.3
C-C	CO[C]=O + O=Cc1cn[c]nc1	407.3
C-C	COC(=O)c1nc[c]cn1 + [CH]=O	409.9
C-O	C[O] + O=[C]c1ncc(C=O)cn1	410.1
C-H	[CH2]OC(=O)c1ncc(C=O)cn1 + [H]	415.0
C-H	COC(=O)c1n[c]c(C=O)cn1 + [H]	445.9

**COC(=O)c1ncc(Cc2ccccc2)cn1**

bond	radicals formed	bond dissociation enthalpy (kJ/mol)
C-H	COC(=O)c1ncc([CH]c2ccccc2)cn1 + [H]	345.7
C-O	[CH3] + [O]C(=O)c1ncc(Cc2ccccc2)cn1	359.0
C-C	[CH2]c1cnc(C(=O)OC)nc1 + [c]1ccccc1	378.2
C-C	COC(=O)c1nc[c]cn1 + [CH2]c1ccccc1	389.3
C-C	CO[C]=O + [c]1ncc(Cc2ccccc2)cn1	410.0
C-O	C[O] + O=[C]c1ncc(Cc2ccccc2)cn1	412.8
C-H	[CH2]OC(=O)c1ncc(Cc2ccccc2)cn1 + [H]	414.2
C-H	COC(=O)c1n[c]c(Cc2ccccc2)cn1 + [H]	445.5
C-H	COC(=O)c1ncc(Cc2[c]cccc2)cn1 + [H]	471.5
C-H	COC(=O)c1ncc(Cc2c[c]ccc2)cn1 + [H]	471.9
C-H	COC(=O)c1ncc(Cc2cc[c]cc2)cn1 + [H]	473.3

**COC(=O)c1ncc(Cl)cn1**

bond	radicals formed	bond dissociation enthalpy (kJ/mol)
C-O	[CH3] + [O]C(=O)c1ncc(Cl)cn1	362.4
C-Cl	COC(=O)c1nc[c]cn1 + [Cl]	405.1
C-C	CO[C]=O + Clc1cn[c]nc1	411.2
C-O	C[O] + O=[C]c1ncc(Cl)cn1	414.4
C-H	[CH2]OC(=O)c1ncc(Cl)cn1 + [H]	415.1
C-H	COC(=O)c1n[c]c(Cl)cn1 + [H]	451.3

**COC(=O)c1ncc(F)cn1**

bond	radicals formed	bond dissociation enthalpy (kJ/mol)
C-O	[CH3] + [O]C(=O)c1ncc(F)cn1	362.0
C-C	CO[C]=O + Fc1cn[c]nc1	412.8
C-H	[CH2]OC(=O)c1ncc(F)cn1 + [H]	415.0
C-O	C[O] + O=[C]c1ncc(F)cn1	415.6
C-H	COC(=O)c1n[c]c(F)cn1 + [H]	449.5
C-F	COC(=O)c1nc[c]cn1 + [F]	523.8